Calculated positions (Å), molecules relaxed and distorted. Atoms in the order of the SMILES, hydrogens last

# O=C(O)c1ccnc(O)c1

Relaxed:
Positions:
O1 2.178 -0.419 2.068
C2 1.502 0.361 1.450
O3 1.604 1.695 1.596
C4 0.470 -0.032 0.450
C5 0.248 -1.392 0.225
C6 -0.712 -1.744 -0.703
N7 -1.435 -0.850 -1.395
C8 -1.205 0.429 -1.164
O9 -1.928 1.330 -1.857
C10 -0.262 0.909 -0.249
H11 2.291 1.839 2.258
H12 0.815 -2.133 0.766
H13 -0.924 -2.783 -0.913
H14 -2.516 0.822 -2.426
H15 -0.125 1.968 -0.107

302.1 kJ/mol higher:
Positions:
O1 2.231 -0.441 2.104
C2 1.398 0.309 1.512
O3 1.524 1.617 1.587
C4 0.509 -0.114 0.367
C5 0.227 -1.431 0.440
C6 -0.753 -1.700 -0.650
N7 -1.492 -0.788 -1.372
C8 -1.230 0.349 -1.183
O9 -1.941 1.340 -1.837
C10 -0.244 0.923 -0.311
H11 2.328 1.858 2.268
H12 0.871 -2.002 0.897
H13 -0.913 -2.906 -0.926
H14 -2.513 0.838 -2.535
H15 -0.165 1.994 -0.031

# C[C@H](CN)OC(F)(F)F

611.5 kJ/mol higher:
Positions:
C1 -0.912 0.097 1.622
C2 -0.018 0.401 0.407
C3 -0.400 1.417 -0.255
N4 0.431 1.796 -1.482
O5 -0.296 -0.970 -0.640
C6 0.582 -1.803 -0.502
F7 0.769 -2.546 0.607
F8 0.494 -2.794 -1.652
F9 1.848 -1.572 -0.990
H10 -0.754 0.690 2.294
H11 -1.943 -0.169 1.311
H12 -0.553 -1.285 2.096
H13 0.909 0.097 0.748
H14 -0.271 2.365 0.371
H15 -1.457 1.337 -0.562
H16 1.513 1.807 -1.312
H17 0.483 0.983 -2.247

Relaxed:
Positions:
C1 -0.975 -0.104 1.587
C2 -0.066 0.146 0.406
C3 -0.383 1.444 -0.318
N4 0.457 1.755 -1.460
O5 -0.257 -0.915 -0.572
C6 0.680 -1.862 -0.598
F7 0.856 -2.457 0.590
F8 0.325 -2.784 -1.475
F9 1.883 -1.389 -0.959
H10 -0.855 0.693 2.320
H11 -2.014 -0.120 1.260
H12 -0.744 -1.052 2.064
H13 0.983 0.142 0.709
H14 -0.313 2.257 0.404
H15 -1.420 1.399 -0.652
H16 1.424 1.849 -1.177
H17 0.421 1.000 -2.130

# CC(=O)CCC[C@H]1CO1

132.4 kJ/mol higher:
Positions:
C1 -0.186 0.295 -2.732
C2 -0.797 0.821 -1.409
O3 -1.944 0.792 -1.112
C4 0.261 1.363 -0.438
C5 -0.100 1.309 1.060
C6 -0.447 -0.129 1.474
C7 0.685 -1.018 1.374
C8 0.465 -2.437 1.125
O9 0.975 -1.577 0.051
H10 -0.950 0.156 -3.414
H11 0.430 -0.607 -2.503
H12 0.582 1.114 -3.109
H13 0.478 2.427 -0.678
H14 1.229 0.856 -0.506
H15 -1.097 1.991 1.214
H16 0.495 1.821 1.603
H17 -1.367 -0.458 1.023
H18 -0.725 -0.006 2.523
H19 1.512 -0.724 1.928
H20 -0.555 -2.815 1.030
H21 1.143 -3.134 1.463

Relaxed:
Positions:
C1 -0.170 0.333 -2.698
C2 -0.724 0.823 -1.390
O3 -1.909 0.788 -1.136
C4 0.284 1.375 -0.401
C5 -0.201 1.338 1.042
C6 -0.505 -0.075 1.539
C7 0.658 -1.009 1.390
C8 0.470 -2.431 1.117
O9 0.873 -1.541 0.071
H10 -0.976 0.141 -3.400
H11 0.383 -0.587 -2.505
H12 0.532 1.055 -3.114
H13 0.478 2.408 -0.707
H14 1.224 0.836 -0.524
H15 -1.103 1.943 1.133
H16 0.561 1.793 1.679
H17 -1.351 -0.485 0.988
H18 -0.787 -0.035 2.594
H19 1.582 -0.713 1.880
H20 -0.539 -2.812 1.020
H21 1.223 -3.146 1.420

# CP(C)N1CC1

Relaxed:
Positions:
C1 -1.324 -0.879 1.264
P2 0.134 0.151 0.872
C3 1.420 -1.146 0.889
N4 -0.094 0.228 -0.850
C5 -0.788 1.437 -1.318
C6 0.668 1.295 -1.516
H7 -2.231 -0.285 1.166
H8 -1.382 -1.739 0.596
H9 -1.254 -1.220 2.296
H10 2.363 -0.732 0.532
H11 1.569 -1.489 1.914
H12 1.133 -1.988 0.258
H13 -1.119 2.147 -0.569
H14 -1.463 1.277 -2.146
H15 1.056 1.031 -2.487
H16 1.313 1.911 -0.900

252.6 kJ/mol higher:
Positions:
C1 -1.362 -0.949 1.093
P2 0.069 0.123 0.750
C3 1.418 -1.134 0.970
N4 -0.176 0.255 -0.879
C5 -0.853 1.394 -1.326
C6 0.568 1.171 -1.598
H7 -2.267 -0.394 1.205
H8 -1.411 -1.615 0.457
H9 -1.256 -1.208 2.351
H10 2.373 -0.752 0.571
H11 1.511 -1.451 1.957
H12 1.156 -1.965 0.206
H13 -1.079 2.212 -0.754
H14 -1.490 1.217 -2.098
H15 1.082 0.990 -2.465
H16 1.305 1.930 -0.852